Conformers (calculated, gas phase, atoms numbered as in the SMILES, hydrogens last, ±0.4 kJ/mol)

CC(=O)C[C@H](C=O)/C=C\S(C)(=O)=O:

conformer: shape, ΔE (kJ/mol)
1: C1-C2-C4-C5 -168°; C2-C4-C5-C6 -61°; C4-C5-C6-O7 -62°; C4-C5-C8-C9 -94°; C8-C9-S10-C11 -90°, 0.00
2: C1-C2-C4-C5 -164°; C2-C4-C5-C6 -80°; C4-C5-C6-O7 -122°; C4-C5-C8-C9 -84°; C8-C9-S10-C11 -92°, 1.39
3: C1-C2-C4-C5 -162°; C2-C4-C5-C6 58°; C4-C5-C6-O7 15°; C4-C5-C8-C9 -155°; C8-C9-S10-C11 112°, 1.54
4: C1-C2-C4-C5 -173°; C2-C4-C5-C6 62°; C4-C5-C6-O7 26°; C4-C5-C8-C9 -92°; C8-C9-S10-C11 176°, 5.08

NC(=O)[C@H]1C[C@@H](C2CC2)C(=O)O1:

1: H13-N1-C2-O3 176°; N1-C2-C4-C5 -114°; C5-C6-C7-C8 -156°, 0.00
2: H13-N1-C2-O3 175°; N1-C2-C4-C5 -112°; C5-C6-C7-C8 86°, 1.37
3: H13-N1-C2-O3 -4°; N1-C2-C4-C5 -141°; C5-C6-C7-C8 94°, 1.52
4: H13-N1-C2-O3 5°; N1-C2-C4-C5 -110°; C5-C6-C7-C8 -32°, 1.72

CC(C)N1CCC[C@H]([C@H](O)c2cncnn2)CC1:

1: C1-C2-N4-C5 74°; C7-C8-C9-O10 -68°; C8-C9-O10-H34 -115°; C8-C9-C11-C12 -67°; hydrogen bond O10-H···N16 2.00 Å, 0.00
2: C1-C2-N4-C5 162°; C7-C8-C9-O10 -61°; C8-C9-O10-H34 -115°; C8-C9-C11-C12 -65°; hydrogen bond O10-H···N16 2.01 Å, 1.17
3: C1-C2-N4-C5 -69°; C7-C8-C9-O10 175°; C8-C9-O10-H34 -80°; C8-C9-C11-C12 -100°; hydrogen bond O10-H···N16 2.24 Å, 3.20
4: C1-C2-N4-C5 74°; C7-C8-C9-O10 56°; C8-C9-O10-H34 -94°; C8-C9-C11-C12 -88°; hydrogen bond O10-H···N16 2.13 Å, 3.48
5: C1-C2-N4-C5 -70°; C7-C8-C9-O10 -179°; C8-C9-O10-H34 170°; C8-C9-C11-C12 67°, 4.08

CC(=O)Oc1cc2cccc(F)c2[nH]1:

1: C1-C2-O4-C5 -179°; C2-O4-C5-C6 178°; hydrogen bond N14-H···O3 2.04 Å, 0.00
2: C1-C2-O4-C5 -180°; C2-O4-C5-C6 0°, 4.09
3: C1-C2-O4-C5 1°; C2-O4-C5-C6 -87°, 20.02

COC(=O)CCC(=O)CCl:

1: C1-O2-C3-O4 1°; O2-C3-C5-C6 -179°; C3-C5-C6-C7 -63°; C5-C6-C7-O8 -36°; C6-C7-C9-Cl10 48°, 0.00
2: C1-O2-C3-O4 0°; O2-C3-C5-C6 -174°; C3-C5-C6-C7 64°; C5-C6-C7-O8 25°; C6-C7-C9-Cl10 -42°, 0.42
3: C1-O2-C3-O4 0°; O2-C3-C5-C6 176°; C3-C5-C6-C7 174°; C5-C6-C7-O8 -7°; C6-C7-C9-Cl10 -64°, 9.43

19
COC(=O)CCC(=O)CCl conformer 1, 0.00 kJ/mol
C 1.438 -0.593 -2.979
O 1.792 -0.201 -1.647
C 0.800 -0.299 -0.756
O -0.305 -0.702 -1.027
C 1.231 0.156 0.613
C 0.092 0.002 1.603
C -1.068 0.894 1.219
O -0.900 1.992 0.742
C -2.472 0.365 1.413
Cl -2.679 -0.347 3.035
H 1.141 -1.638 -2.998
H 0.617 0.018 -3.344
H 2.329 -0.436 -3.574
H 1.541 1.198 0.538
H 2.105 -0.421 0.913
H -0.240 -1.033 1.666
H 0.417 0.297 2.602
H -2.652 -0.422 0.683
H -3.187 1.170 1.298

19
COC(=O)CCC(=O)CCl conformer 2, 0.42 kJ/mol
C 3.157 -1.132 -0.578
O 2.044 -0.537 -1.255
C 0.901 -0.546 -0.560
O 0.793 -1.018 0.545
C -0.222 0.093 -1.335
C -1.467 0.204 -0.479
C -1.235 1.118 0.702
O -0.399 1.991 0.693
C -2.058 0.894 1.954
Cl -3.767 0.546 1.590
H 3.341 -0.621 0.363
H 2.960 -2.183 -0.381
H 4.000 -1.018 -1.249
H 0.114 1.070 -1.675
H -0.409 -0.513 -2.221
H -1.791 -0.771 -0.119
H -2.296 0.616 -1.057
H -2.011 1.776 2.582
H -1.655 0.031 2.481

19
COC(=O)CCC(=O)CCl conformer 3, 9.43 kJ/mol
C 0.363 2.478 2.919
O -0.359 1.921 1.815
C 0.253 0.892 1.212
O 1.323 0.459 1.559
C -0.575 0.363 0.073
C 0.144 -0.735 -0.680
C -0.724 -1.372 -1.733
O -1.902 -1.127 -1.856
C -0.072 -2.402 -2.639
Cl 1.210 -1.646 -3.620
H -0.260 3.278 3.300
H 0.529 1.722 3.682
H 1.323 2.862 2.586
H -0.832 1.193 -0.585
H -1.523 0.005 0.476
H 0.467 -1.524 0.005
H 1.059 -0.368 -1.144
H -0.818 -2.808 -3.313
H 0.394 -3.193 -2.056

C=CC[C@H](O)C(=O)CCc1ccccc1:

1: C1-C2-C3-C4 -127°; C2-C3-C4-O5 -62°; C3-C4-O5-H22 -109°; C3-C4-C6-O7 108°; C4-C6-C8-C9 132°; hydrogen bond O5-H···O7 2.01 Å, 0.00
2: C1-C2-C3-C4 120°; C2-C3-C4-O5 -62°; C3-C4-O5-H22 -112°; C3-C4-C6-O7 111°; C4-C6-C8-C9 133°; hydrogen bond O5-H···O7 2.00 Å, 3.85
3: C1-C2-C3-C4 -103°; C2-C3-C4-O5 61°; C3-C4-O5-H22 -34°; C3-C4-C6-O7 -68°; C4-C6-C8-C9 -155°, 4.96
4: C1-C2-C3-C4 115°; C2-C3-C4-O5 -65°; C3-C4-O5-H22 -117°; C3-C4-C6-O7 115°; C4-C6-C8-C9 -112°; hydrogen bond O5-H···O7 1.99 Å, 7.26
5: C1-C2-C3-C4 125°; C2-C3-C4-O5 67°; C3-C4-O5-H22 -126°; C3-C4-C6-O7 122°; C4-C6-C8-C9 -50°; hydrogen bond O5-H···O7 1.97 Å, 7.29